Tautomers, computed (isolated molecules, 298.15 K, ±1.7 kJ/mol)

tautomer A: tautomer B | ΔH (A to B) (kJ/mol) | ΔG (A to B) (kJ/mol)
- CN(C)c1coc(=S)[nH]1: CN(C)c1coc(S)n1 | 0.0 | -1.5